**Calculated conformers (gas phase, atoms numbered as in the SMILES, hydrogens last, ±0.1 kcal/mol)**

O[C@H](C1CCCC1)[C@H]1CCC[C@H]2[C@H]3CCCC[C@H]3CCS[C@@H]21:

conformer,shape,energy above the lowest (kcal/mol)
1,H23-O1-C2-C3 -173°; O1-C2-C3-C4 -57°; O1-C2-C8-C9 148°; C2 on C8 equatorial; C13 on C12 equatorial; S21 on C22 equatorial; C12 on C13 equatorial; C19 on C18 axial,0.00
2,H23-O1-C2-C3 -173°; O1-C2-C3-C4 -58°; O1-C2-C8-C9 155°; C2 on C8 equatorial; C13 on C12 equatorial; S21 on C22 equatorial; C12 on C13 equatorial; C19 on C18 axial,1.01
3,H23-O1-C2-C3 -56°; O1-C2-C3-C4 60°; O1-C2-C8-C9 72°; C2 on C8 equatorial; C13 on C12 equatorial; S21 on C22 equatorial; C12 on C13 equatorial; C19 on C18 axial,1.30
4,H23-O1-C2-C3 60°; O1-C2-C3-C4 -53°; O1-C2-C8-C9 58°; C2 on C8 equatorial; C13 on C12 equatorial; S21 on C22 equatorial; C12 on C13 equatorial; C19 on C18 axial,2.25
5,H23-O1-C2-C3 -161°; O1-C2-C3-C4 69°; O1-C2-C8-C9 -78°; C2 on C8 equatorial; C13 on C12 equatorial; S21 on C22 equatorial; C12 on C13 equatorial; C19 on C18 axial,3.99

O[C@H](C1CCCC1)[C@H]1CCC[C@H]2[C@@H]3CCCC[C@@H]3CCS[C@H]21:

conformer,shape,energy above the lowest (kcal/mol)
1,H23-O1-C2-C3 75°; O1-C2-C3-C4 57°; O1-C2-C8-C9 -48°; C2 on C8 equatorial; C13 on C12 equatorial; S21 on C22 axial; C12 on C13 equatorial; C19 on C18 axial,0.00
2,H23-O1-C2-C3 74°; O1-C2-C3-C4 175°; O1-C2-C8-C9 -48°; C2 on C8 equatorial; C13 on C12 equatorial; S21 on C22 axial; C12 on C13 equatorial; C19 on C18 axial,0.03
3,H23-O1-C2-C3 85°; O1-C2-C3-C4 69°; O1-C2-C8-C9 -54°; C2 on C8 equatorial; C13 on C12 equatorial; S21 on C22 axial; C12 on C13 equatorial; C19 on C18 axial,0.71
4,H23-O1-C2-C3 78°; O1-C2-C3-C4 172°; O1-C2-C8-C9 -47°; C2 on C8 equatorial; C13 on C12 equatorial; S21 on C22 axial; C12 on C13 equatorial; C19 on C18 axial,1.15
5,H23-O1-C2-C3 63°; O1-C2-C3-C4 52°; O1-C2-C8-C9 -179°; C2 on C8 equatorial; C13 on C12 equatorial; S21 on C22 axial; C12 on C13 equatorial; C19 on C18 axial,2.75